# Bonds broken and formed (calculated, gas phase, 298.15 K, bond dissociation enthalpies in kJ/mol, from a machine-learned potential, ±2 kJ/mol)

CP(C)COC(=O)OCCCl + N -> CP(C)N + COC(=O)OCCCl: ΔH -12.6 kJ/mol
  broken: P-C in CP(C)COC(=O)OCCCl 300.2, N-H in N 448.6
  formed: P-N in CP(C)N 342.8, C-H in COC(=O)OCCCl 418.6